Enthalpies of homolysis (computed, isolated molecules, 298.15 K, ±2 kJ/mol)

**C=CCN1CCN=N1**

| bond | radicals formed | enthalpy of homolysis (kJ/mol) |
| --- | --- | --- |
| C-N | allyl radical ([CH2]C=C) + C1CN=N[N]1 | 268.4 |
| C-H | C=C[CH]N1CCN=N1 + hydrogen atom ([H]) | 334.0 |
| C-H | C=CCN1C[CH]N=N1 + hydrogen atom ([H]) | 344.2 |
| C-H | C=CCN1[CH]CN=N1 + hydrogen atom ([H]) | 377.6 |
| C-C | vinyl radical ([CH]=C) + [CH2]N1CCN=N1 | 390.8 |
| C-H | C=[C]CN1CCN=N1 + hydrogen atom ([H]) | 456.5 |
| C-H | [CH]=CCN1CCN=N1 + hydrogen atom ([H]) | 465.7 |

**N#Cc1ccc(-c2cccc([N+](=O)[O-])c2)cc1**

| bond | radicals formed | enthalpy of homolysis (kJ/mol) |
| --- | --- | --- |
| C-N | N#Cc1ccc(-c2c[c]ccc2)cc1 + O=[N+][O-] | 305.0 |
| C-H | N#Cc1ccc(-c2[c]ccc([N+](=O)[O-])c2)cc1 + hydrogen atom ([H]) | 473.5 |
| C-H | N#Cc1c[c]c(-c2cccc([N+](=O)[O-])c2)cc1 + hydrogen atom ([H]) | 474.8 |
| C-H | N#Cc1ccc(-c2c[c]cc([N+](=O)[O-])c2)cc1 + hydrogen atom ([H]) | 475.6 |
| C-H | N#Cc1[c]cc(-c2cccc([N+](=O)[O-])c2)cc1 + hydrogen atom ([H]) | 480.1 |
| C-H | N#Cc1ccc(-c2[c]c([N+](=O)[O-])ccc2)cc1 + hydrogen atom ([H]) | 482.8 |
| C-H | N#Cc1ccc(-c2cc[c]c([N+](=O)[O-])c2)cc1 + hydrogen atom ([H]) | 485.5 |
| C-C | N#Cc1cc[c]cc1 + O=[N+]([O-])c1c[c]ccc1 | 496.2 |
| C-C | [C]#N + O=[N+]([O-])c1cccc(-c2cc[c]cc2)c1 | 558.4 |

**OB(O)C1CSCS1**

| bond | radicals formed | enthalpy of homolysis (kJ/mol) |
| --- | --- | --- |
| C-H | OB(O)[C]1CSCS1 + hydrogen atom ([H]) | 351.6 |
| C-H | OB(O)C1CS[CH]S1 + hydrogen atom ([H]) | 363.5 |
| C-H | OB(O)C1[CH]SCS1 + hydrogen atom ([H]) | 383.7 |
| C-B | O[B]O + [CH]1CSCS1 | 404.0 |
| O-H | [O]B(O)C1CSCS1 + hydrogen atom ([H]) | 478.2 |
| B-O | hydroxyl radical ([OH]) + O[B]C1CSCS1 | 631.0 |

**CCc1cccc(C(=O)CC(C)=O)c1**

| bond | radicals formed | enthalpy of homolysis (kJ/mol) |
| --- | --- | --- |
| C-C | [CH2]C(=O)c1cccc(CC)c1 + acetyl radical (C[C]=O) | 325.5 |
| C-C | methyl radical ([CH3]) + [CH2]c1cccc(C(=O)CC(C)=O)c1 | 326.5 |
| C-C | CCc1cccc([C]=O)c1 + [CH2]C(C)=O | 326.9 |
| C-C | CCc1cccc(C(=O)C[C]=O)c1 + methyl radical ([CH3]) | 363.6 |
| C-H | C[CH]c1cccc(C(=O)CC(C)=O)c1 + hydrogen atom ([H]) | 365.7 |
| C-H | CCc1cccc(C(=O)[CH]C(C)=O)c1 + hydrogen atom ([H]) | 386.7 |
| C-H | [CH2]C(=O)CC(=O)c1cccc(CC)c1 + hydrogen atom ([H]) | 401.4 |
| C-C | CCc1c[c]ccc1 + CC(=O)C[C]=O | 415.8 |
| C-H | [CH2]Cc1cccc(C(=O)CC(C)=O)c1 + hydrogen atom ([H]) | 426.9 |
| C-C | ethyl radical ([CH2]C) + CC(=O)CC(=O)c1c[c]ccc1 | 430.0 |
| C-H | CCc1[c]c(C(=O)CC(C)=O)ccc1 + hydrogen atom ([H]) | 469.6 |
| C-H | CCc1c[c]cc(C(=O)CC(C)=O)c1 + hydrogen atom ([H]) | 471.1 |
| C-H | CCc1[c]ccc(C(=O)CC(C)=O)c1 + hydrogen atom ([H]) | 471.3 |
| C-H | CCc1cc[c]c(C(=O)CC(C)=O)c1 + hydrogen atom ([H]) | 473.6 |

**C#Cc1ccc(CN)o1**

| bond | radicals formed | enthalpy of homolysis (kJ/mol) |
| --- | --- | --- |
| C-N | C#Cc1ccc([CH2])o1 + amino radical ([NH2]) | 289.5 |
| C-H | C#Cc1ccc([CH]N)o1 + hydrogen atom ([H]) | 324.3 |
| N-H | C#Cc1ccc(C[NH])o1 + hydrogen atom ([H]) | 424.0 |
| C-C | C#Cc1cc[c]o1 + [CH2]N | 439.3 |
| C-H | C#Cc1c[c]c(CN)o1 + hydrogen atom ([H]) | 502.1 |
| C-H | C#Cc1[c]cc(CN)o1 + hydrogen atom ([H]) | 503.1 |
| C-H | [C]#Cc1ccc(CN)o1 + hydrogen atom ([H]) | 518.2 |
| C-C | [C]#C + NCc1cc[c]o1 | 613.9 |

**CC(=O)C=Cc1ccncc1**

| bond | radicals formed | enthalpy of homolysis (kJ/mol) |
| --- | --- | --- |
| C-C | methyl radical ([CH3]) + O=[C]C=Cc1ccncc1 | 353.9 |
| C-H | [CH2]C(=O)C=Cc1ccncc1 + hydrogen atom ([H]) | 401.0 |
| C-C | acetyl radical (C[C]=O) + [CH]=Cc1ccncc1 | 401.8 |
| C-H | CC(=O)C=[C]c1ccncc1 + hydrogen atom ([H]) | 432.8 |
| C-H | CC(=O)C=Cc1c[c]ncc1 + hydrogen atom ([H]) | 450.0 |
| C-H | CC(=O)[C]=Cc1ccncc1 + hydrogen atom ([H]) | 459.3 |
| C-H | CC(=O)C=Cc1[c]cncc1 + hydrogen atom ([H]) | 472.1 |
| C-C | [CH]=CC(C)=O + [c]1ccncc1 | 484.1 |

**O=C(NCC1CC1)OCO**

| bond | radicals formed | enthalpy of homolysis (kJ/mol) |
| --- | --- | --- |
| C-H | O=C(N[CH]C1CC1)OCO + hydrogen atom ([H]) | 389.3 |
| C-C | [CH2]NC(=O)OCO + [CH]1CC1 | 389.9 |
| C-O | [O]C(=O)NCC1CC1 + [CH2]O | 391.8 |
| C-N | [NH]C(=O)OCO + [CH2]C1CC1 | 398.1 |
| C-H | O=C(NCC1CC1)O[CH]O + hydrogen atom ([H]) | 409.8 |
| C-O | O=[C]NCC1CC1 + [O]CO | 415.0 |
| C-O | [CH2]OC(=O)NCC1CC1 + hydroxyl radical ([OH]) | 423.6 |
| C-N | O=[C]OCO + [NH]CC1CC1 | 433.9 |
| O-H | [O]COC(=O)NCC1CC1 + hydrogen atom ([H]) | 449.4 |
| C-H | O=C(NC[C]1CC1)OCO + hydrogen atom ([H]) | 450.8 |
| N-H | O=C([N]CC1CC1)OCO + hydrogen atom ([H]) | 454.3 |
| C-H | O=C(NCC1[CH]C1)OCO + hydrogen atom ([H]) | 455.8 |

**O=C(CC(F)(F)F)c1cccc(F)c1**

| bond | radicals formed | enthalpy of homolysis (kJ/mol) |
| --- | --- | --- |
| C-C | O=[C]c1cccc(F)c1 + [CH2]C(F)(F)F | 348.8 |
| C-C | [CH2]C(=O)c1cccc(F)c1 + F[C](F)F | 382.3 |
| C-C | O=[C]CC(F)(F)F + Fc1c[c]ccc1 | 408.9 |
| C-H | O=C([CH]C(F)(F)F)c1cccc(F)c1 + hydrogen atom ([H]) | 411.8 |
| C-H | O=C(CC(F)(F)F)c1[c]ccc(F)c1 + hydrogen atom ([H]) | 471.6 |
| C-H | O=C(CC(F)(F)F)c1c[c]cc(F)c1 + hydrogen atom ([H]) | 474.8 |
| C-H | O=C(CC(F)(F)F)c1[c]c(F)ccc1 + hydrogen atom ([H]) | 478.8 |
| C-H | O=C(CC(F)(F)F)c1cc[c]c(F)c1 + hydrogen atom ([H]) | 484.3 |
| C-F | O=C(CC(F)(F)F)c1c[c]ccc1 + fluorine atom ([F]) | 527.9 |
| C-F | O=C(C[C](F)F)c1cccc(F)c1 + fluorine atom ([F]) | 528.9 |